Computed conformers (isolated molecules, atoms numbered as in the SMILES, hydrogens last, from a machine-learned potential, ±0.1 kcal/mol)

O=C(NCl)Nc1ccncc1:

conformer: shape, energy above the lowest (kcal/mol)
1: O1-C2-N3-Cl4 154°; O1-C2-N5-C6 0°; C2-N5-C6-C7 5°, 0.00
2: O1-C2-N3-Cl4 -10°; O1-C2-N5-C6 3°; C2-N5-C6-C7 -171°, 3.50
3: O1-C2-N3-Cl4 -134°; O1-C2-N5-C6 -154°; C2-N5-C6-C7 -168°, 4.47
4: O1-C2-N3-Cl4 16°; O1-C2-N5-C6 177°; C2-N5-C6-C7 -32°, 4.74

CC(C)C[C@H](C=O)c1cccs1:

1: C1-C2-C4-C5 -176°; C2-C4-C5-C6 -179°; C4-C5-C6-O7 3°; C4-C5-C8-C9 -124°, 0.00
2: C1-C2-C4-C5 -68°; C2-C4-C5-C6 -70°; C4-C5-C6-O7 -11°; C4-C5-C8-C9 65°, 0.90
3: C1-C2-C4-C5 -68°; C2-C4-C5-C6 -157°; C4-C5-C6-O7 2°; C4-C5-C8-C9 -135°, 1.47
4: C1-C2-C4-C5 -180°; C2-C4-C5-C6 -87°; C4-C5-C6-O7 -18°; C4-C5-C8-C9 68°, 1.72
5: C1-C2-C4-C5 52°; C2-C4-C5-C6 -168°; C4-C5-C6-O7 3°; C4-C5-C8-C9 -126°, 1.91